Computed bonds broken and formed (isolated molecules, 298.15 K, bond dissociation enthalpies in kJ/mol, ±1.9 kJ/mol)

Oc1cnns1 + CCl → COc1cnns1 + Cl; broken O-H in Oc1cnns1 336.9, C-Cl in CCl 349.7; formed O-C in COc1cnns1 250.0, H-Cl in Cl 431.1; ΔH 686.6 - 681.1 = 5.5 kJ/mol

Oc1cnon1 + C → COc1cnon1 + [H][H]; broken O-H in Oc1cnon1 388.7, C-H in C 438.0; formed O-C in COc1cnon1 298.7, H-H in [H][H] 435.4; ΔH 826.7 - 734.1 = 92.6 kJ/mol